Electron affinities of radicals, calculated (isolated molecules, 298.15 K, ±0.5 kcal/mol):

radical: anion; electron affinity (kcal/mol)
[O]N=CC1CCC(S)O1: [O-]N=CC1CCC(S)O1; 42.1
ON=CC1CCC([S])O1: ON=CC1CCC([S-])O1; 57.8
[O]N=CC1CCC2CC12: [O-]N=CC1CCC2CC12; 35.3
[O]N=CC1CCCC1O: [O-]N=CC1CCCC1O; 44.5
[O]C1CCCC1C=NO: [O-]C1CCCC1C=NO; 53.0
[O]N=CC1CCCCO1: [O-]N=CC1CCCCO1; 37.5
[O]N=CC1CCCCS1: [O-]N=CC1CCCCS1; 40.5
[O]N=CC1CCCN1: [O-]N=CC1CCCN1; 37.5
[O]N=CC1CCCNC1: [O-]N=CC1CCCNC1; 35.3
ON=CC1CCC[N]C1: ON=CC1CCC[N-]C1; 24.5
[O]N=CC1CCCO1: [O-]N=CC1CCCO1; 37.5
[O]N=CC1CCCOC1: [O-]N=CC1CCCOC1; 37.9
[O]N=CC1CCN1: [O-]N=CC1CCN1; 37.4
[O]N=CC1CCNCC1: [O-]N=CC1CCNCC1; 34.5
ON=CC1CC[N]CC1: ON=CC1CC[N-]CC1; 23.6